# Geometry, computed (isolated molecules, Å, at the energy minimum)

41
C14H22N2O3
C 0.34 -0.06 0.75
C -0.92 1.39 -1.59
O 3.61 2.22 -0.52
H -3.44 0.10 -0.45
H -2.69 2.89 -0.14
N -0.61 2.68 -2.20
O 0.80 2.93 -1.98
C 2.73 0.21 0.59
H 0.15 -4.11 2.02
C -0.49 -3.36 2.47
H 3.89 -1.51 1.16
C -1.35 -2.72 0.20
H -0.65 -3.40 -0.29
C 2.90 -1.09 1.05
C 1.78 -1.86 1.38
H -1.48 -1.53 1.97
C -1.16 1.60 -0.08
H -2.61 1.57 -2.93
O -0.94 0.38 0.61
C 0.49 -1.37 1.23
H 4.41 1.42 1.14
H 1.93 -2.86 1.75
H 3.06 1.96 -1.26
C 3.93 1.06 0.23
H -2.25 -0.09 -2.48
H -0.66 2.55 -3.21
H -0.13 0.67 -1.77
H -2.27 -3.27 0.40
H -0.55 2.41 0.34
H -0.02 -3.01 3.39
N -2.56 1.91 0.08
H 4.66 0.44 -0.30
H 1.33 1.73 0.07
H -1.43 -3.84 2.72
C -3.25 1.07 -0.90
H -1.57 -1.90 -0.48
C 1.45 0.72 0.44
H 0.81 3.83 -1.64
C -0.75 -2.20 1.51
C -2.29 0.93 -2.11
H -4.21 1.52 -1.17
SMILES: CC(C)c1ccc(CO)cc1O[C@@H]1NCC[C@H]1NO

39
C10H16BF2N5O4S
S 0.94 0.46 3.06
C 1.47 0.44 1.30
O 4.68 0.20 0.32
N -1.00 -1.66 0.40
H -1.70 -1.11 -0.09
C 0.09 2.04 3.19
C 1.43 -1.89 0.77
H 4.77 0.35 1.26
O 3.37 -0.71 -1.33
H -1.89 1.16 3.46
C -0.18 -0.75 -2.27
C -2.74 1.22 -3.58
H -1.84 -3.42 0.70
F -1.97 3.15 3.29
H 2.94 -0.97 2.04
H -0.39 0.75 0.37
H -1.40 -3.20 -0.86
H -3.45 1.35 -1.61
H 1.85 -2.68 0.15
C -1.40 1.97 2.93
C -3.59 1.63 -2.64
H -2.86 1.50 -4.62
H 2.50 -1.08 -1.55
H 1.03 -2.34 1.67
O 0.57 -1.43 -1.44
N -1.12 -3.05 0.11
C 2.42 -0.76 1.10
H 0.22 2.39 4.21
H 0.54 2.78 2.52
N 0.45 0.20 0.31
C -1.59 0.39 -3.29
C 0.28 -1.18 0.08
N -1.28 -0.09 -2.03
F -1.65 1.81 1.60
O 0.21 -0.74 -3.54
N -0.75 0.03 -4.23
H -4.43 2.26 -2.89
B 3.51 -0.43 -0.02
H 1.94 1.41 1.12
SMILES: C=Cc1noc(O[C@@]2(NN)C[C@@H](B(O)O)[C@H](SCC(F)F)N2)n1